**Bond dissociation enthalpies, computed (gas phase, 298.15 K, ±0.6 kcal/mol)**

**c1ccc2c(C3CCC3)c[nH]c2c1**

bond: radicals formed; bond dissociation enthalpy (kcal/mol)
C-H: c1ccc2c([C]3CCC3)c[nH]c2c1 + [H] (hydrogen atom); 86.9
N-H: C1=C(C2CCC2)c2ccccc2[N]1 + [H] (hydrogen atom); 89.8
C-H: [CH]1CC(c2c[nH]c3ccccc23)C1 + [H] (hydrogen atom); 99.8
C-H: [CH]1CCC1c1c[nH]c2ccccc12 + [H] (hydrogen atom); 100.2
C-C: [c]1c[nH]c2ccccc12 + [CH]1CCC1; 111.1
C-H: [c]1cccc2[nH]cc(C3CCC3)c12 + [H] (hydrogen atom); 112.2
C-H: [c]1ccc2c(C3CCC3)c[nH]c2c1 + [H] (hydrogen atom); 112.9
C-H: [c]1ccc2[nH]cc(C3CCC3)c2c1 + [H] (hydrogen atom); 113.0
C-H: [c]1cccc2c(C3CCC3)c[nH]c12 + [H] (hydrogen atom); 113.3
C-H: [c]1[nH]c2ccccc2c1C1CCC1 + [H] (hydrogen atom); 118.9

**c1ccc2c(C3CO3)c[nH]c2c1**

N-H: C1=C(C2CO2)c2ccccc2[N]1 + [H] (hydrogen atom); 90.1
C-H: c1ccc2c([C]3CO3)c[nH]c2c1 + [H] (hydrogen atom); 97.3
C-H: [CH]1OC1c1c[nH]c2ccccc12 + [H] (hydrogen atom); 103.4
C-H: [c]1cccc2[nH]cc(C3CO3)c12 + [H] (hydrogen atom); 112.9
C-H: [c]1ccc2c(C3CO3)c[nH]c2c1 + [H] (hydrogen atom); 113.0
C-H: [c]1ccc2[nH]cc(C3CO3)c2c1 + [H] (hydrogen atom); 113.1
C-H: [c]1cccc2c(C3CO3)c[nH]c12 + [H] (hydrogen atom); 113.4
C-C: [c]1c[nH]c2ccccc12 + [CH]1CO1; 116.4
C-H: [c]1[nH]c2ccccc2c1C1CO1 + [H] (hydrogen atom); 120.1

**c1csc(-c2c[nH]c3ccccc23)c1**

N-H: C1=C(c2cccs2)c2ccccc2[N]1 + [H] (hydrogen atom); 83.7
C-H: [c]1cccc2[nH]cc(-c3cccs3)c12 + [H] (hydrogen atom); 111.7
C-H: [c]1ccc2[nH]cc(-c3cccs3)c2c1 + [H] (hydrogen atom); 113.0
C-H: [c]1ccc2c(-c3cccs3)c[nH]c2c1 + [H] (hydrogen atom); 113.1
C-H: [c]1cccc2c(-c3cccs3)c[nH]c12 + [H] (hydrogen atom); 113.5
C-H: [c]1ccsc1-c1c[nH]c2ccccc12 + [H] (hydrogen atom); 114.1
C-H: [c]1csc(-c2c[nH]c3ccccc23)c1 + [H] (hydrogen atom); 115.2
C-H: [c]1ccc(-c2c[nH]c3ccccc23)s1 + [H] (hydrogen atom); 117.6
C-H: [c]1[nH]c2ccccc2c1-c1cccs1 + [H] (hydrogen atom); 118.6
C-C: [c]1cccs1 + [c]1c[nH]c2ccccc12; 130.2